Proton affinities (calculated, isolated molecules, 298.15 K, machine-learned potential, ±2 kJ/mol)

COCC(=O)C=CC(O)O

| ion formed | atom | proton affinity (kJ/mol) |
| --- | --- | --- |
| COCC(=[OH+])C=CC(O)O | O | 877 |
| C[OH+]CC(=O)C=CC(O)O | O | 853 |

COCC(=O)C=CCO

| ion formed | atom | proton affinity (kJ/mol) |
| --- | --- | --- |
| COCC(=[OH+])C=CCO | O | 895 |

COCC(O)C=CC(=O)c1ccc(C#N)cc1

| ion formed | atom | proton affinity (kJ/mol) |
| --- | --- | --- |
| COCC(O)C=CC(=[OH+])c1ccc(C#N)cc1 | O | 891 |
| COCC(O)C=CC(=O)c1ccc(C#[NH+])cc1 | N | 819 |

COc1ccc(C(=O)C=CC(O)OC(C)=O)cc1

| ion formed | atom | proton affinity (kJ/mol) |
| --- | --- | --- |
| COc1ccc(C(=[OH+])C=CC(O)OC(C)=O)cc1 | O | 934 |
| COc1ccc(C(=O)C=CC(O)OC(C)=[OH+])cc1 | O | 884 |
| C[OH+]c1ccc(C(=O)C=CC(O)OC(C)=O)cc1 | O | 772 |